Enthalpies of isomers, calculated (isolated molecules, 298.15 K, from a machine-learned potential, ±0.19 kcal/mol):

**C6H13FSi**

isomer,relative enthalpy (kcal/mol)
F[C@H]1CC[C@@H]([SiH3])CC1,0.1
F[C@H]1CC[C@H]([SiH3])CC1,0.0

**C18H34N2**

isomer,relative enthalpy (kcal/mol)
C[C@@H](C1CCCCCC1)[C@@]12CCCCCC[C@@H]1CNN2,5.8
C[C@@H](C1CCCCCC1)[C@@]12CCCCCC[C@H]1CNN2,0.0
C[C@@H](C1CCCCCC1)[C@]12CCCCCC[C@H]1CNN2,6.6
C[C@@H](C1CCCCCC1)[C@]12CCCCCC[C@@H]1CNN2,5.2

**C3H4N2O4**

isomer,relative enthalpy (kcal/mol)
O=C/C(C[N+](=O)[O-])=N\O,2.8
O=C/C(C[N+](=O)[O-])=N/O,0.0